Calculated forces (nN, ±0.014) and positions (pm), distorted molecules. Atoms in the order of the SMILES, hydrogens last

C=C/C=C(\C(N)=O)C(=O)NC(C)=O:

Energy above the relaxed shape: 968 zJ

atom Fx Fy Fz x y z
C1 -2.099 4.243 5.217 -225.8 257.0 217.4
C2 -3.688 0.900 5.555 -132.2 163.2 200.4
C3 8.376 -4.883 -10.659 -104.3 112.6 80.9
C4 -14.861 9.666 12.585 3.2 3.8 48.0
C5 11.361 -9.734 6.318 27.5 -77.5 155.6
N6 4.051 4.076 -5.150 -62.9 -136.0 253.7
O7 -9.781 2.113 0.937 161.3 -115.8 159.9
C8 4.463 2.322 -14.200 19.3 -14.9 -80.3
O9 -6.735 2.469 -0.744 -25.8 45.3 -175.9
N10 10.020 -8.851 2.999 134.1 -67.1 -114.1
C11 -15.446 9.821 -6.060 204.5 -118.0 -228.2
C12 0.595 3.189 3.212 132.8 -74.2 -364.8
O13 10.916 -7.336 2.481 295.6 -183.1 -232.6
H14 2.285 -3.005 -3.714 -268.3 305.4 320.6
H15 -0.750 0.856 -2.392 -263.3 314.3 138.5
H16 1.744 -1.141 2.263 -113.3 107.0 286.0
H17 -0.526 -0.676 1.384 -122.3 169.9 -13.0
H18 0.568 -1.440 1.322 -160.0 -120.3 227.6
H19 -1.716 0.765 -0.761 -14.2 -206.4 310.6
H20 0.453 0.277 1.081 179.5 -114.9 -37.1
H21 -0.174 -0.367 -1.014 200.2 -112.3 -439.0
H22 1.859 1.403 -0.387 28.8 -118.1 -365.9
H23 -0.919 -4.665 -0.272 136.4 46.4 -365.3

F[C@H]1O[C@H]1c1ccco1:

Energy above the relaxed shape: 32 zJ

atom Fx Fy Fz x y z
F1 0.280 -0.698 0.339 -261.9 -14.8 2.7
C2 -1.701 -0.990 -0.800 -210.2 108.0 -18.8
O3 0.140 0.893 3.434 -147.8 167.3 84.2
C4 0.975 0.114 -0.991 -68.0 127.0 -25.7
C5 -0.804 -3.019 1.403 26.4 20.1 -7.0
C6 0.163 1.075 -0.195 18.2 -103.3 54.4
C7 0.181 -1.075 0.865 147.1 -161.9 37.2
C8 0.367 1.584 -1.519 222.5 -73.6 -30.5
O9 2.192 -1.179 0.048 147.0 39.7 -60.9
H10 -0.906 1.116 -1.342 -284.2 165.6 -66.6
H11 0.260 1.144 -0.997 -26.6 207.8 -80.2
H12 0.150 0.271 -0.374 -65.2 -144.4 109.4
H13 -0.387 0.620 -0.316 182.6 -257.9 74.9
H14 -0.907 0.147 0.443 323.8 -75.4 -70.9

C#C[C@H]1O[C@H]1C(C)(C)C:

Energy above the relaxed shape: 41 zJ

atom Fx Fy Fz x y z
C1 -0.008 -0.013 0.012 307.4 -24.2 135.0
C2 -0.124 0.125 0.040 191.3 -53.3 149.2
C3 1.659 -1.762 -0.697 55.8 -97.8 171.4
O4 -0.579 4.736 6.626 -43.9 -6.0 200.3
C5 -0.939 -2.612 -5.088 -58.6 -66.1 84.5
C6 0.099 -0.231 -0.457 -56.7 15.7 -43.2
C7 -0.010 -0.040 0.034 -202.4 46.2 -79.0
C8 -0.036 0.107 -0.081 6.3 -70.3 -152.7
C9 0.025 -0.046 0.020 18.6 147.4 -28.2
H10 0.050 0.004 -0.012 408.9 3.6 121.8
H11 -0.046 0.024 0.050 49.9 -190.0 228.2
H12 -0.056 -0.344 -0.449 -137.4 -141.2 85.8
H13 -0.022 0.020 -0.002 -250.6 103.0 0.6
H14 -0.001 0.017 -0.012 -207.2 105.1 -170.6
H15 0.011 0.008 -0.001 -259.2 -45.6 -94.8
H16 0.011 -0.015 -0.028 -0.5 -19.5 -249.0
H17 -0.006 0.006 0.018 -44.9 -166.2 -161.9
H18 0.004 -0.009 0.011 111.4 -89.3 -131.3
H19 -0.013 -0.002 0.034 12.7 202.4 -122.3
H20 -0.022 0.009 -0.018 123.5 132.0 -4.4
H21 0.003 0.019 0.001 -25.5 208.5 50.4